**Isomers, computed (isolated molecules, 298.15 K)**

**C7H9FO2 (±0.8 kJ/mol)**

| isomer | ΔH relative to the lowest isomer listed (kJ/mol) |
| --- | --- |
| O=C1O[C@@H](F)C[C@@H]1C1CC1 | 0.0 |
| O=C1O[C@@H](F)C[C@H]1C1CC1 | 1.6 |

**C16H30FN2OPSi (±1.3 kJ/mol)**

| isomer | ΔH relative to the lowest isomer listed (kJ/mol) |
| --- | --- |
| CC(C)[C@@H]([P@@](C)c1cc(C=O)n([Si](C)(C)C)n1)C(C)(C)CF | 0.0 |
| CC(C)[C@@H]([P@](C)c1cc(C=O)n([Si](C)(C)C)n1)C(C)(C)CF | 4.0 |

**C4H5ClO2 (±0.7 kJ/mol)**

| isomer | ΔH relative to the lowest isomer listed (kJ/mol) |
| --- | --- |
| CC(=O)/C=C(\O)Cl | 0.0 |
| CC(=O)/C=C(/O)Cl | 50.7 |

**C8H12NO2P (±0.9 kJ/mol)**

| isomer | ΔH relative to the lowest isomer listed (kJ/mol) |
| --- | --- |
| CC#CCC(=O)O/N=C\P(C)C | 0.0 |
| CC#CCC(=O)O/N=C/P(C)C | 0.3 |

**C7H12OS (±0.8 kJ/mol)**

| isomer | ΔH relative to the lowest isomer listed (kJ/mol) |
| --- | --- |
| C=CCOC/C=C\SC | 0.0 |
| C=CCOC/C=C/SC | 2.3 |

**C7H9NO3 (±0.9 kJ/mol)**

| isomer | ΔH relative to the lowest isomer listed (kJ/mol) |
| --- | --- |
| CC(=O)O[C@@H]1C[C@H](C#N)CO1 | 0.0 |
| CC(=O)O[C@@H]1C[C@@H](C#N)CO1 | 0.2 |

**C6H8F2O2 (±0.8 kJ/mol)**

| isomer | ΔH relative to the lowest isomer listed (kJ/mol) |
| --- | --- |
| O=C(O)[C@@H]1CC[C@H]1C(F)F | 0.0 |
| O=C(O)[C@@H]1CC[C@@H]1C(F)F | 5.6 |

**C8H14N2O (±2 kJ/mol)**

| isomer | ΔH relative to the lowest isomer listed (kJ/mol) |
| --- | --- |
| CC(=O)NC[C@@H](C#N)C(C)C | 0.0 |
| CC(=O)C[C@@H](CN)CCC#N | 67.2 |
| C=CCC/C(=N\C)NC(C)=O | 93.8 |
| CC(=O)CC[C@@H](C#N)N(C)C | 110.3 |
| C/N=C(/CC(N)=O)C1CCC1 | 114.5 |
| CN(C)[C@@H](CC=O)CCC#N | 144.9 |